## Conformers of C[C@]12NCCC[C@@H]1C[C@H](C(=O)O)NCN2 (computed, isolated molecules, atoms numbered as in the SMILES, hydrogens last, ±0.4 kJ/mol)

conformer: shape, ΔE (kJ/mol)
- 1: C8-C9-C10-O11 -128°; C9-C10-O12-H30 178°; C1 on C2 axial; N15 on C2 equatorial; C8 on C7 equatorial; hydrogen bond N13-H···O11 2.17 Å, 0.00
- 2: C8-C9-C10-O11 14°; C9-C10-O12-H30 -179°; C1 on C2 axial; N15 on C2 equatorial; C8 on C7 equatorial, 2.62
- 3: C8-C9-C10-O11 -123°; C9-C10-O12-H30 179°; C1 on C2 axial; N15 on C2 equatorial; C8 on C7 equatorial, 5.76
- 4: C8-C9-C10-O11 31°; C9-C10-O12-H30 -178°; C1 on C2 axial; N15 on C2 equatorial; C8 on C7 equatorial, 7.54
- 5: C8-C9-C10-O11 104°; C9-C10-O12-H30 179°; C1 on C2 axial; N15 on C2 equatorial; C8 on C7 equatorial, 12.69